Calculated positions (Å) and forces (meV/Å, ±9), a distorted molecule. Atoms in the order of the SMILES, hydrogens last

**CC(C)[C@H](N)CCCO**

Energy above the relaxed shape: 11023 meV

{"atoms": ["C", "C", "C", "C", "N", "C", "C", "C", "O", "H", "H", "H", "H", "H", "H", "H", "H", "H", "H", "H", "H", "H", "H", "H", "H", "H"],
 "positions": [[1.949, -0.809, 1.153], [1.408, -1.32, 0.118], [2.041, -1.662, -1.196], [0.225, -0.364, -0.426], [0.558, 0.99, -0.842], [-1.133, 0.113, 0.864], [-2.488, 0.497, 0.45], [-2.386, 1.942, -0.169], [-1.914, 2.003, -1.452], [2.759, -1.443, 1.631], [1.308, -0.56, 2.021], [2.533, 0.069, 1.032], [0.52, -2.109, 0.233], [2.817, -2.433, -0.607], [1.624, -1.865, -1.999], [2.729, -0.616, -1.38], [-0.289, -0.732, -1.006], [1.073, 1.531, 0.033], [1.264, 0.858, -1.522], [-0.56, 0.571, 1.444], [-0.971, -0.996, 1.308], [-2.934, 0.327, 1.133], [-3.016, -0.146, -0.401], [-1.893, 2.585, 0.47], [-3.444, 2.049, -0.292], [-1.024, 1.665, -1.262]],
 "forces": [[6524.0, 2450.0, 10814.0], [-13006.0, -3625.0, -10884.0], [10491.0, 3467.0, 10542.0], [6116.0, 9197.0, 13233.0], [1746.0, 1235.0, 3024.0], [692.0, -10531.0, -5571.0], [10395.0, 2916.0, -17410.0], [-4115.0, -2706.0, 137.0], [1092.0, -622.0, -273.0], [-704.0, 117.0, -362.0], [-119.0, -352.0, -662.0], [425.0, 1271.0, -793.0], [2475.0, 331.0, 889.0], [-1113.0, 1197.0, -3082.0], [-4392.0, -2535.0, -6829.0], [-1302.0, -2894.0, 17.0], [-8810.0, -6965.0, -10861.0], [-1621.0, -1801.0, -2949.0], [1087.0, 643.0, -1050.0], [4014.0, 5177.0, 4935.0], [-1351.0, 1984.0, -449.0], [-11016.0, -2340.0, 15409.0], [1650.0, 967.0, 1519.0], [716.0, 1584.0, 1522.0], [-770.0, 1705.0, 430.0], [897.0, 130.0, -1297.0]]}